Calculated electron affinities of radicals (gas phase, 298.15 K, ±2 kJ/mol):

radical	anion	electron affinity (kJ/mol)
[NH]Cc1cccc(-c2ccc(N)cc2)c1	[NH-]Cc1cccc(-c2ccc(N)cc2)c1	98.4
[NH]c1ccc(-c2cccc(CN)c2)cc1	[NH-]c1ccc(-c2cccc(CN)c2)cc1	188.2
[CH2]C(=O)OCN=C=S	[CH2-]C(=O)OCN=C=S	225.8
CC(=O)[C](N)C(=O)NCF	CC(=O)[C-](N)C(=O)NCF	227.1
[CH2]C(=O)C(N)C(=O)NCF	[CH2-]C(=O)C(N)C(=O)NCF	228.5
[CH2]S(=O)(=O)c1ccc(C(=O)OC)s1	[CH2-]S(=O)(=O)c1ccc(C(=O)OC)s1	259.0
CC(=O)[N]CC(=O)OO[N+](=O)[O-]	CC(=O)[N-]CC(=O)OO[N+](=O)[O-]	328.6
CC(=O)C(N)C(=O)[N]CF	CC(=O)C(N)C(=O)[N-]CF	345.6
C=Cc1cc(C([O])=O)no1	C=Cc1cc(C(=O)[O-])no1	379.0